# Computed geometry (gas phase, Å, at the energy minimum)

20
C8H8N2O2
H -1.04 -1.94 0.98
H -0.55 1.86 1.48
C 0.82 -1.99 -0.91
H 2.20 -2.81 -2.33
H 3.39 0.79 -0.76
C -1.19 1.40 0.73
N 2.89 -1.01 -1.62
C 1.98 -1.99 -1.66
H -3.24 0.66 1.46
H 1.38 0.96 0.64
O -2.54 3.33 0.34
C 0.55 -0.91 -0.07
C 1.50 0.11 -0.01
H 0.13 -2.82 -0.97
C -2.49 2.20 0.73
C -0.70 -0.94 0.71
N -1.46 0.02 1.08
C 2.64 0.01 -0.80
H -0.72 1.52 -0.25
O -3.55 1.55 1.23

Structure: O=C(O)C/N=C\c1ccncc1

28
C7H7N9O4S
C 0.35 -5.29 2.10
S 0.81 -1.35 1.32
N 3.74 3.61 0.09
H -0.71 -5.35 2.34
O -3.70 2.02 -2.40
H 0.90 -5.90 2.82
H 0.50 -5.68 1.10
N 3.78 2.88 -0.92
O 2.36 3.95 0.31
H -4.23 1.22 -2.47
C -1.76 2.55 -1.55
C 0.28 3.53 -0.88
N 2.52 2.65 -1.46
N -1.25 -2.12 -0.01
O 0.84 1.34 0.61
N -2.57 1.58 -1.72
O -0.13 4.63 -1.13
N -0.83 -3.24 0.68
C 1.75 3.31 -0.66
H -1.96 3.56 -1.89
N -0.53 2.39 -0.90
C 0.22 -2.99 1.41
N 0.79 -3.91 2.23
H -1.58 0.14 -1.03
N -0.77 0.11 -0.43
H 1.78 -3.79 2.39
C -0.50 -1.09 0.22
C -0.09 1.24 -0.17

Structure: CNc1nnc(NC(=O)N(/C=N/O)C(=O)c2nnno2)s1

24
C12H11N
C -0.91 0.97 0.69
C -2.14 3.05 -0.03
H 2.47 0.59 0.33
C 0.47 1.27 0.70
H -2.85 1.55 1.35
C 0.71 -3.02 -0.89
C 1.68 -2.08 -0.61
C -1.35 -0.28 0.26
C 3.08 -2.24 -0.77
C 4.28 -2.34 -0.89
H 0.82 -4.02 -1.26
C 0.99 -0.91 -0.13
N -0.53 -2.49 -0.61
C -1.91 2.03 1.09
H -2.85 3.81 0.28
H 5.33 -2.43 -0.99
H 0.78 2.25 1.04
H -1.21 3.54 -0.30
C 1.42 0.35 0.30
H -2.40 -0.52 0.25
H -1.55 2.54 1.98
C -0.38 -1.20 -0.15
H -2.53 2.56 -0.92
H -1.40 -2.97 -0.72

Structure: C#Cc1c[nH]c2cc(CC)ccc12

50
C16H28N3O2P
H -0.30 -1.22 -2.25
H -1.48 -0.78 3.19
C -3.71 -0.04 -2.43
H -0.45 -3.17 0.79
H 1.90 -2.19 -0.55
H 3.03 4.47 0.23
H 1.61 0.40 -1.56
C 1.83 2.62 2.39
N 0.46 -0.83 -0.35
H 2.22 3.05 -0.48
H -0.56 1.19 -1.77
H -1.47 -2.89 -1.25
C 3.28 -1.28 0.29
C -0.69 -0.88 -1.29
H -3.53 -2.54 -0.07
C -1.35 0.48 -1.55
H 1.86 2.06 3.33
C 3.13 3.40 0.01
O 2.82 -2.40 -0.31
H -4.16 0.62 -1.68
C 3.48 0.80 1.03
C -0.99 -2.22 0.75
H 0.95 1.23 -0.15
H -4.32 0.05 -3.33
H 1.03 2.24 1.77
H -1.26 0.98 3.20
H -1.76 -2.25 1.52
H -4.83 -1.75 -1.81
H 0.81 -1.33 1.64
H 0.14 -0.09 3.38
C 2.65 -0.01 0.26
H -3.25 -0.83 0.08
H 3.97 3.27 -0.66
C -2.31 0.46 -2.74
C -0.82 0.04 2.89
C 1.39 0.29 -0.49
O -0.67 0.09 1.48
C -1.58 -1.98 -0.66
N 4.49 -0.01 1.43
H -1.85 0.84 -0.65
C -3.08 -1.69 -0.58
H -1.87 -0.15 -3.54
C -3.78 -1.47 -1.92
H -2.39 1.47 -3.13
H -3.36 -2.15 -2.66
N 4.39 -1.29 1.00
H 1.64 3.67 2.64
P 3.48 2.52 1.58
C -0.02 -1.08 0.97
H 5.28 0.26 1.99

Structure: CO[C@H]1C[C@H]2CCCCC[C@H]2N1Cc1c(O)n[nH]c1P(C)C

50
C16H28N3O2P
O 2.37 0.57 -0.36
H -0.44 -0.63 1.99
H 1.97 -2.07 -2.44
N 1.23 3.25 2.97
H -0.09 1.06 -2.54
C 0.37 -0.06 1.53
C -0.66 2.07 2.57
C 0.66 0.39 -2.12
C 0.19 -1.38 -0.54
H -4.21 3.06 3.31
C 3.22 1.53 -0.95
C -0.90 -2.30 -0.03
H 3.25 1.44 -2.04
C 1.54 2.09 2.40
H 1.07 -1.64 -3.88
H 0.89 -4.12 -0.97
N -0.12 3.21 3.05
H 2.91 2.54 -0.69
H -0.52 -3.42 -3.58
H 0.77 1.85 -0.47
N 0.13 -0.05 0.09
H 1.30 -0.59 1.77
H 1.17 -1.84 -0.32
C 0.97 0.80 -0.69
H -0.62 -2.67 0.96
H -3.85 1.99 0.58
H 1.10 -4.07 -3.50
H -1.81 -1.71 0.10
C -2.78 2.10 0.77
C 0.02 -4.12 -1.64
C -1.19 -3.50 -0.95
H -1.70 -4.26 -0.35
H -0.20 -5.16 -1.85
H 2.81 1.13 1.43
H 4.22 1.35 -0.56
H -0.59 3.97 3.49
C -3.12 3.12 3.37
P -2.43 1.65 2.51
C 0.96 -2.03 -2.87
C 0.40 1.30 2.13
C 0.14 -1.06 -2.04
H -2.84 3.10 4.42
H -2.49 3.13 0.55
H -2.81 4.06 2.92
O 2.83 1.78 2.15
H 1.55 0.47 -2.75
H -0.90 -1.08 -2.37
C 0.38 -3.44 -2.96
H -2.24 1.42 0.12
H -1.90 -3.20 -1.72

Structure: CO[C@H]1C[C@H]2CCCCC[C@@H]2N1Cc1c(O)n[nH]c1P(C)C

50
C16H28N3O2P
C 0.55 3.43 -0.04
H 1.65 0.57 3.78
H -3.74 -2.54 -2.91
H -4.20 -0.29 -1.16
C 2.19 1.66 -2.41
H 1.45 -2.34 1.82
C 0.15 0.06 1.56
H -2.99 -4.38 1.66
C -0.72 -2.51 0.50
H -0.61 -0.46 2.16
C 2.38 3.07 -1.84
N -2.16 -3.87 1.42
H 1.19 4.84 -1.53
H 2.58 0.35 -0.73
H 0.52 1.96 2.58
H 0.31 3.49 -2.19
H 1.44 1.72 -3.21
N -1.02 -4.10 2.11
H -0.39 -1.51 -1.35
H 1.06 -1.87 -0.43
C 0.02 -1.53 -0.34
H 0.76 -0.97 3.88
C -2.05 -2.93 0.46
H -2.71 -3.86 -2.35
C 0.84 2.01 0.41
H -2.48 -0.28 -0.69
C 1.07 3.76 -1.45
N -0.06 -0.17 0.18
H 3.08 3.06 -1.00
P -3.53 -2.51 -0.51
H 1.90 1.93 0.63
C -3.46 -0.67 -0.45
H 2.52 -0.97 3.62
H -0.25 1.27 -1.33
H -0.96 1.88 1.62
C -2.94 -2.80 -2.22
C 0.08 1.57 1.66
C 1.77 0.56 -1.43
H -3.74 -0.34 0.55
H 1.00 4.12 0.68
C 0.52 0.92 -0.63
H 1.60 -0.35 -2.01
C 1.59 -0.44 3.39
O 1.44 -0.46 1.98
H 3.12 1.35 -2.89
H 2.85 3.67 -2.62
H -2.06 -2.22 -2.48
O 1.12 -3.25 1.97
C -0.15 -3.28 1.54
H -0.53 3.62 -0.01

Structure: CO[C@H]1C[C@@H]2CCCCC[C@H]2N1Cc1c(O)n[nH]c1P(C)C